Enthalpies of isomers of C8H14O, computed (isolated molecules, 298.15 K, machine-learned potential, ±0.8 kJ/mol)

isomer: ΔH relative to the lowest isomer listed (kJ/mol)
C=C[C@H]1C[C@H](CC)CO1: 0
C=C[C@H]1C[C@@H](CC)CO1: 0